Calculated bond dissociation enthalpies (isolated molecules, 298.15 K, machine-learned potential, ±0.5 kcal/mol)

**Clc1ccc(Cc2ccccc2)o1**

| bond | radicals formed | bond dissociation enthalpy (kcal/mol) |
| --- | --- | --- |
| C-H | Clc1[c]cc(Cc2ccccc2)o1 + [H] (hydrogen atom) | 121.0 |
| C-H | Clc1c[c]c(Cc2ccccc2)o1 + [H] (hydrogen atom) | 120.5 |
| C-H | Clc1ccc(Cc2cc[c]cc2)o1 + [H] (hydrogen atom) | 112.9 |
| C-H | Clc1ccc(Cc2[c]cccc2)o1 + [H] (hydrogen atom) | 112.9 |
| C-H | Clc1ccc(Cc2c[c]ccc2)o1 + [H] (hydrogen atom) | 112.7 |
| C-Cl | [Cl] (chlorine atom) + [c]1ccc(Cc2ccccc2)o1 | 101.2 |
| C-C | Clc1cc[c]o1 + [CH2]c1ccccc1 (benzyl radical) | 101.0 |
| C-C | [CH2]c1ccc(Cl)o1 + [c]1ccccc1 (phenyl radical) | 87.3 |
| C-H | Clc1ccc([CH]c2ccccc2)o1 + [H] (hydrogen atom) | 79.7 |

**Clc1ccco1 (2-chlorofuran)**

| bond | radicals formed | bond dissociation enthalpy (kcal/mol) |
| --- | --- | --- |
| C-H | Clc1[c]cco1 + [H] (hydrogen atom) | 121.3 |
| C-H | Clc1cc[c]o1 + [H] (hydrogen atom) | 120.5 |
| C-H | Clc1c[c]co1 + [H] (hydrogen atom) | 120.0 |
| C-Cl | [Cl] (chlorine atom) + [c]1ccco1 | 101.1 |